Relaxed molecules: calculated positions (Å); atoms in the order of the SMILES, hydrogens last

18
C5H9F2NO
N -0.743 1.036 -0.353
C 0.181 0.173 -0.281
C 0.846 -0.601 -1.387
C 0.616 -0.043 -2.768
F -0.721 -0.180 -3.127
O 0.718 -0.190 0.903
C 0.159 0.423 2.065
C -1.124 -0.237 2.489
F -0.870 -1.528 2.927
H -1.039 1.163 -1.313
H 0.499 -1.635 -1.343
H 1.919 -0.623 -1.188
H 0.858 1.018 -2.818
H 1.207 -0.583 -3.504
H 0.911 0.297 2.839
H -0.020 1.480 1.878
H -1.565 0.318 3.317
H -1.831 -0.290 1.665

Bonds of each atom but hydrogen, with their lengths:
N1: C2 1.266, H10 1.013
C2: N1 1.266, C3 1.505, O6 1.350
C3: C2 1.505, C4 1.507, H11 1.092, H12 1.092
C4: C3 1.507, F5 1.391, H13 1.089, H14 1.087
F5: C4 1.391
O6: C2 1.350, C7 1.428
C7: O6 1.428, C8 1.504, H15 1.086, H16 1.088
C8: C7 1.504, F9 1.387, H17 1.090, H18 1.087
F9: C8 1.387

Double bond: N1=C2

SMILES: N=C(CCF)OCCF

---

13
C3H7FN2
C -1.352 0.025 1.284
N -0.109 0.712 0.974
C 0.514 0.363 -0.081
N 1.650 1.019 -0.480
C 0.041 -0.720 -1.021
F 1.029 -1.056 -1.933
H -1.180 -1.016 1.575
H -2.065 0.029 0.454
H -1.825 0.525 2.124
H 2.066 1.597 0.230
H 2.279 0.517 -1.079
H -0.220 -1.618 -0.464
H -0.829 -0.379 -1.582

Bonds of each atom but hydrogen, with their lengths:
C1: N2 1.454, H7 1.095, H8 1.094, H9 1.086
N2: C1 1.454, C3 1.274
C3: N2 1.274, N4 1.371, C5 1.510
N4: C3 1.371, H10 1.006, H11 1.003
C5: C3 1.510, F6 1.386, H12 1.088, H13 1.090
F6: C5 1.386

Double bond: N2=C3

SMILES: C/N=C(/N)CF

---

22
C6H12O3S
C 2.117 -0.864 2.401
S 0.499 -0.316 1.997
O -0.465 -1.254 2.474
O 0.377 1.056 2.360
O 0.605 -0.439 0.427
C -0.633 -0.691 -0.317
C -0.219 -0.719 -1.775
C -0.106 0.763 -2.185
C -0.872 1.560 -1.102
C -1.568 0.504 -0.238
H 2.225 -1.899 2.095
H 2.835 -0.224 1.900
H 2.206 -0.767 3.480
H -1.054 -1.619 0.059
H -1.014 -1.216 -2.333
H 0.697 -1.287 -1.924
H 0.935 1.073 -2.225
H -0.527 0.923 -3.176
H -1.581 2.266 -1.528
H -0.175 2.126 -0.486
H -2.516 0.197 -0.683
H -1.765 0.831 0.780

Bonds of each atom but hydrogen, with their lengths:
C1: S2 1.755, H11 1.085, H12 1.084, H13 1.087
S2: C1 1.755, O3 1.427, O4 1.424, O5 1.578
O3: S2 1.427
O4: S2 1.424
O5: S2 1.578, C6 1.466
C6: O5 1.466, C7 1.516, C10 1.519, H14 1.086
C7: C6 1.516, C8 1.542, H15 1.091, H16 1.088
C8: C7 1.542, C9 1.548, H17 1.087, H18 1.089
C9: C8 1.548, C10 1.532, H19 1.087, H20 1.089
C10: C6 1.519, C9 1.532, H21 1.091, H22 1.087

Double bonds: S2=O3, S2=O4

SMILES: CS(=O)(=O)OC1CCCC1

---

16
C4H8O4
C 1.839 0.952 1.457
O 0.557 0.465 1.121
C 0.276 0.643 -0.246
C -1.109 0.087 -0.488
C -1.198 -1.425 -0.189
O -1.666 -1.985 -1.407
O -1.050 -1.116 -2.364
O -1.458 0.179 -1.865
H 1.984 0.776 2.519
H 1.916 2.023 1.253
H 2.616 0.429 0.894
H 0.998 0.106 -0.873
H 0.305 1.703 -0.517
H -1.858 0.659 0.056
H -1.930 -1.675 0.572
H -0.217 -1.820 0.075

Bonds of each atom but hydrogen, with their lengths:
C1: O2 1.412, H9 1.086, H10 1.093, H11 1.093
O2: C1 1.412, C3 1.407
C3: O2 1.407, C4 1.512, H12 1.097, H13 1.094
C4: C3 1.512, C5 1.544, O8 1.424, H14 1.088
C5: C4 1.544, O6 1.420, H15 1.085, H16 1.090
O6: C5 1.420, O7 1.432
O7: O6 1.432, O8 1.447
O8: C4 1.424, O7 1.447

SMILES: COC[C@@H]1COOO1

---

17
C5H10OSi
O -0.310 -1.929 1.659
C -0.400 -2.397 0.388
C -0.496 -1.645 -0.713
C -0.513 -0.162 -0.681
C 0.476 0.610 -1.493
C 0.623 0.590 0.015
Si 0.249 2.114 0.991
H -0.316 -0.966 1.624
H -0.386 -3.475 0.358
H -0.583 -2.152 -1.663
H -1.492 0.300 -0.595
H 1.196 0.039 -2.059
H 0.146 1.527 -1.959
H 1.422 -0.051 0.369
H -0.199 1.758 2.356
H -0.844 2.836 0.306
H 1.425 2.999 1.101

Bonds of each atom but hydrogen, with their lengths:
O1: C2 1.357, H8 0.964
C2: O1 1.357, C3 1.337, H9 1.079
C3: C2 1.337, C4 1.483, H10 1.080
C4: C3 1.483, C5 1.494, C6 1.530, H11 1.086
C5: C4 1.494, C6 1.515, H12 1.079, H13 1.080
C6: C4 1.530, C5 1.515, Si7 1.848, H14 1.084
Si7: C6 1.848, H15 1.480, H16 1.478, H17 1.476

Double bond: C2=C3

SMILES: O/C=C\[C@@H]1C[C@H]1[SiH3]

---

21
C7H13N
C 0.213 2.738 2.948
C 0.023 1.404 2.387
C -0.137 0.297 1.933
C -0.304 -1.038 1.356
C 0.299 -1.157 -0.045
C -0.385 -0.248 -1.055
C 0.214 -0.346 -2.448
N 0.049 -1.695 -2.989
H 1.173 2.811 3.456
H -0.569 2.970 3.669
H 0.186 3.495 2.166
H 0.159 -1.771 2.019
H -1.368 -1.281 1.317
H 1.361 -0.907 0.004
H 0.227 -2.190 -0.381
H -1.450 -0.502 -1.109
H -0.330 0.787 -0.715
H -0.230 0.429 -3.083
H 1.285 -0.139 -2.394
H -0.931 -1.881 -3.156
H 0.514 -1.780 -3.882

Bonds of each atom but hydrogen, with their lengths:
C1: C2 1.460, H9 1.089, H10 1.089, H11 1.089
C2: C1 1.460, C3 1.207
C3: C2 1.207, C4 1.464
C4: C3 1.464, C5 1.530, H12 1.091, H13 1.092
C5: C4 1.530, C6 1.521, H14 1.092, H15 1.089
C6: C5 1.521, C7 1.519, H16 1.096, H17 1.091
C7: C6 1.519, N8 1.463, H18 1.096, H19 1.092
N8: C7 1.463, H20 1.011, H21 1.010

Triple bond: C2#C3

SMILES: CC#CCCCCN

---

27
C9H14O4
C 3.231 -0.624 1.871
C 2.062 -0.084 2.202
C 0.852 -0.233 1.346
O -0.222 -0.610 2.133
C -1.213 -1.386 1.448
C -1.760 -0.695 0.241
C -1.617 -1.179 -0.993
C -2.060 -0.476 -2.236
O -1.003 -0.364 -3.173
O 0.540 1.072 0.784
C 0.695 1.244 -0.534
C 0.236 2.608 -0.952
O 1.129 0.403 -1.287
H 4.103 -0.505 2.496
H 3.345 -1.195 0.958
H 1.931 0.494 3.107
H 1.021 -0.917 0.516
H -0.783 -2.349 1.160
H -1.982 -1.559 2.197
H -2.247 0.261 0.401
H -1.101 -2.123 -1.143
H -2.845 -1.041 -2.739
H -2.471 0.506 -1.977
H -0.212 -0.074 -2.702
H 0.342 2.717 -2.025
H -0.802 2.746 -0.658
H 0.827 3.363 -0.437

Bonds of each atom but hydrogen, with their lengths:
C1: C2 1.330, H14 1.079, H15 1.083
C2: C1 1.330, C3 1.490, H16 1.082
C3: C2 1.490, O4 1.384, O10 1.455, H17 1.089
O4: C3 1.384, C5 1.433
C5: O4 1.433, C6 1.495, H18 1.093, H19 1.087
C6: C5 1.495, C7 1.333, H20 1.085
C7: C6 1.333, C8 1.495, H21 1.086
C8: C7 1.495, O9 1.417, H22 1.090, H23 1.096
O9: C8 1.417, H24 0.965
O10: C3 1.455, C11 1.338
C11: O10 1.338, C12 1.499, O13 1.209
C12: C11 1.499, H25 1.084, H26 1.088, H27 1.088
O13: C11 1.209

Double bonds: C1=C2, C6=C7, C11=O13

SMILES: C=C[C@@H](OC/C=C/CO)OC(C)=O

---

25
C10H13NO
C 0.712 1.665 3.527
C 0.445 1.546 2.358
C 0.094 1.368 0.952
C -1.069 0.380 0.782
C -1.390 0.185 -0.671
N -1.200 -0.825 -1.415
C -0.600 -2.019 -0.822
C 0.795 -1.828 -0.417
C 1.935 -1.632 -0.070
C 3.308 -1.390 0.360
O -1.937 1.308 -1.179
C -2.253 1.269 -2.569
H 0.950 1.778 4.555
H -0.181 2.328 0.515
H 0.962 0.994 0.406
H -0.808 -0.567 1.246
H -1.951 0.779 1.282
H -1.180 -2.363 0.039
H -0.649 -2.809 -1.567
H 3.747 -0.566 -0.201
H 3.342 -1.136 1.418
H 3.924 -2.273 0.201
H -2.668 2.244 -2.797
H -1.356 1.082 -3.157
H -2.974 0.483 -2.775

Bonds of each atom but hydrogen, with their lengths:
C1: C2 1.205, H13 1.061
C2: C1 1.205, C3 1.460
C3: C2 1.460, C4 1.535, H14 1.090, H15 1.092
C4: C3 1.535, C5 1.501, H16 1.086, H17 1.090
C5: C4 1.501, N6 1.269, O11 1.348
N6: C5 1.269, C7 1.462
C7: N6 1.462, C8 1.465, H18 1.094, H19 1.087
C8: C7 1.465, C9 1.208
C9: C8 1.208, C10 1.459
C10: C9 1.459, H20 1.089, H21 1.089, H22 1.088
O11: C5 1.348, C12 1.426
C12: O11 1.426, H23 1.084, H24 1.089, H25 1.086

Double bond: C5=N6
Triple bonds: C1#C2, C8#C9

SMILES: C#CCC/C(=N\CC#CC)OC